# Bond lengths and angles (calculated, gas phase, atoms numbered as in the SMILES, hydrogens last)

## NCOC(=O)[C@@]1(N)[C@@H](Cl)NCC[C@H]1NC(=O)CO

{"bond": "N1-C2", "length_angstrom": 1.412}
{"bond": "C2-O3", "length_angstrom": 1.469}
{"bond": "O3-C4", "length_angstrom": 1.326}
{"bond": "C4=O5", "length_angstrom": 1.214}
{"bond": "C4-C6", "length_angstrom": 1.537}
{"bond": "C6-N7", "length_angstrom": 1.451}
{"bond": "C6-C8", "length_angstrom": 1.536}
{"bond": "C8-Cl9", "length_angstrom": 1.781}
{"bond": "C8-N10", "length_angstrom": 1.443}
{"bond": "N10-C11", "length_angstrom": 1.465}
{"bond": "C11-C12", "length_angstrom": 1.519}
{"bond": "C12-C13", "length_angstrom": 1.528}
{"bond": "C13-N14", "length_angstrom": 1.450}
{"bond": "N14-C15", "length_angstrom": 1.353}
{"bond": "C15=O16", "length_angstrom": 1.221}
{"bond": "C15-C17", "length_angstrom": 1.521}
{"bond": "C17-O18", "length_angstrom": 1.397}
{"bond": "C13-C6", "length_angstrom": 1.544}

{"angle": "N1-C2-O3", "value_degrees": 114.8}
{"angle": "C2-O3-C4", "value_degrees": 115.2}
{"angle": "O3-C4-O5", "value_degrees": 123.3}
{"angle": "O3-C4-C6", "value_degrees": 112.2}
{"angle": "O5-C4-C6", "value_degrees": 124.3}
{"angle": "C4-C6-N7", "value_degrees": 112.2}
{"angle": "C4-C6-C8", "value_degrees": 112.4}
{"angle": "C4-C6-C13", "value_degrees": 110.2}
{"angle": "N7-C6-C8", "value_degrees": 108.6}
{"angle": "N7-C6-C13", "value_degrees": 108.3}
{"angle": "C8-C6-C13", "value_degrees": 104.9}
{"angle": "C6-C8-Cl9", "value_degrees": 114.5}
{"angle": "C6-C8-N10", "value_degrees": 109.7}
{"angle": "Cl9-C8-N10", "value_degrees": 109.2}

## NCOC(=O)[C@@]1(N)[C@@H](NC(=O)CO)CCN[C@@H]1Cl

{"bond": "N1-C2", "length_angstrom": 1.422}
{"bond": "C2-O3", "length_angstrom": 1.455}
{"bond": "O3-C4", "length_angstrom": 1.336}
{"bond": "C4=O5", "length_angstrom": 1.206}
{"bond": "C4-C6", "length_angstrom": 1.534}
{"bond": "C6-N7", "length_angstrom": 1.450}
{"bond": "C6-C8", "length_angstrom": 1.540}
{"bond": "C8-N9", "length_angstrom": 1.446}
{"bond": "N9-C10", "length_angstrom": 1.353}
{"bond": "C10=O11", "length_angstrom": 1.221}
{"bond": "C10-C12", "length_angstrom": 1.518}
{"bond": "C12-O13", "length_angstrom": 1.399}
{"bond": "C8-C14", "length_angstrom": 1.526}
{"bond": "C14-C15", "length_angstrom": 1.519}
{"bond": "C15-N16", "length_angstrom": 1.461}
{"bond": "N16-C17", "length_angstrom": 1.411}
{"bond": "C17-Cl18", "length_angstrom": 1.850}
{"bond": "C17-C6", "length_angstrom": 1.545}

{"angle": "N1-C2-O3", "value_degrees": 110.6}
{"angle": "C2-O3-C4", "value_degrees": 113.6}
{"angle": "O3-C4-O5", "value_degrees": 123.5}
{"angle": "O3-C4-C6", "value_degrees": 115.0}
{"angle": "O5-C4-C6", "value_degrees": 121.4}
{"angle": "C4-C6-N7", "value_degrees": 103.9}
{"angle": "C4-C6-C8", "value_degrees": 115.7}
{"angle": "C4-C6-C17", "value_degrees": 104.3}
{"angle": "N7-C6-C8", "value_degrees": 108.8}
{"angle": "N7-C6-C17", "value_degrees": 115.2}
{"angle": "C8-C6-C17", "value_degrees": 109.0}
{"angle": "C6-C8-N9", "value_degrees": 112.0}
{"angle": "C6-C8-C14", "value_degrees": 112.9}
{"angle": "N9-C8-C14", "value_degrees": 111.8}